Bond dissociation enthalpy by substituent (calculated, isolated molecules, 298.15 K, ±0.5 kcal/mol):

| substituent | molecule | product | bond dissociation enthalpy (kcal/mol) |
| --- | --- | --- | --- |
| methylthio | CSCCCCC(=O)OO | [CH2]CSC + [CH2]CC(=O)OO | 89.1 |
| H | CCCCC(=O)OO | [CH2]C + [CH2]CC(=O)OO | 89.7 |
| methylsulfonyl | CS(=O)(=O)CCCCC(=O)OO | [CH2]CS(C)(=O)=O + [CH2]CC(=O)OO | 89.7 |
| chloro | O=C(CCCCCl)OO | [CH2]CC(=O)OO + [CH2]CCl | 89.9 |
| vinyl | C=CCCCCC(=O)OO | [CH2]CC=C + [CH2]CC(=O)OO | 90.3 |